Heats of reaction (calculated, isolated molecules, 298.15 K, ±0.03 eV)

{"reaction": "C=CCOC(=O)NCC(C)C + C → C=CC + COC(=O)NCC(C)C", "type": "exchange of groups with methane", "delta_h_ev": 0.154}
{"reaction": "C=CCOC(=O)NCC(C)C + O → CC(C)CNC(=O)OCC(C)O", "type": "addition of water to the C=C bond", "delta_h_ev": -0.664}
{"reaction": "C=CCOC(=O)NCC(C)C + [H][H] → CCCOC(=O)NCC(C)C", "type": "hydrogenation of the C=C bond", "delta_h_ev": -1.376}
{"reaction": "C=CCOC(=O)NCC(C)C + Br → CC(C)CNC(=O)OCCCBr", "type": "addition of hydrogen bromide to the C=C bond", "delta_h_ev": -0.792}
{"reaction": "C=CCOC(=O)NCC(C)C + ClCl → C=CCOC(=O)NCC(C)CCl + Cl", "type": "chlorination of a saturated carbon", "delta_h_ev": -1.285}
{"reaction": "C=CCOC(=O)NCC(C)C + Br → CC(C)CNC(=O)OCC(C)Br", "type": "addition of hydrogen bromide to the C=C bond", "delta_h_ev": -0.899}
{"reaction": "C=CCOC(=O)NCC(C)C + ClCl → C=CC(Cl)OC(=O)NCC(C)C + Cl", "type": "chlorination of a saturated carbon", "delta_h_ev": -1.342}
{"reaction": "C=CCOC(=O)NCC(C)C + Cl → CC(C)CNC(=O)OCCCCl", "type": "addition of hydrogen chloride to the C=C bond", "delta_h_ev": -0.729}
{"reaction": "C=CCOC(=O)NCC(F)(F)F + Cl → CC(Cl)COC(=O)NCC(F)(F)F", "type": "addition of hydrogen chloride to the C=C bond", "delta_h_ev": -0.785}
{"reaction": "C=CCOC(=O)NCC(F)(F)F + ClCl → C=CCOC(=O)NC(Cl)C(F)(F)F + Cl", "type": "chlorination of a saturated carbon", "delta_h_ev": -1.139}
{"reaction": "C=CCOC(=O)NCC(F)(F)F + O → O=C(NCC(F)(F)F)OCCCO", "type": "addition of water to the C=C bond", "delta_h_ev": -0.512}
{"reaction": "C=CCOC(=O)NCC(F)(F)F + BrBr → O=C(NCC(F)(F)F)OCC(Br)CBr", "type": "addition of bromine to the C=C bond", "delta_h_ev": -1.255}
{"reaction": "C=CCOC(=O)NCC(F)(F)F + C=CC=C → O=C(NCC(F)(F)F)OCC1CC=CCC1", "type": "Diels-Alder reaction with 1,3-butadiene", "delta_h_ev": -1.782}
{"reaction": "C=CCOC(=O)NCC(F)(F)F + O → CC(O)COC(=O)NCC(F)(F)F", "type": "addition of water to the C=C bond", "delta_h_ev": -0.610}
{"reaction": "C=CCOC(=O)NCC(F)(F)F + [H][H] → CCCOC(=O)NCC(F)(F)F", "type": "hydrogenation of the C=C bond", "delta_h_ev": -1.372}
{"reaction": "C=CCOC(=O)NCC(F)(F)F + O → C=CCOC(=O)O + NCC(F)(F)F", "type": "hydrolysis of the C(=O)-N bond", "delta_h_ev": 0.266}